**Geometry, computed (gas phase, Å, at the energy minimum)**

C=C[C@H](S/C=C\CCl)C(F)(F)F, C7H8ClF3S

Rotational constants (GHz): 1.238, 0.305, 0.274

20
C=C[C@H](S/C=C\CCl)C(F)(F)F
H -1.565 -0.761 -2.672
F 2.757 0.421 -1.565
H 0.961 1.271 0.063
C 2.694 0.123 -0.268
Cl -3.436 0.602 -3.110
C 1.230 -0.032 1.740
C -1.336 -0.343 -0.052
H 0.683 0.594 3.673
F 3.177 -1.113 -0.113
C -2.459 -0.320 -0.777
H 1.593 -1.003 2.052
C 1.281 0.251 0.274
C -2.548 -0.675 -2.218
H -1.355 -0.081 0.998
F 3.513 0.958 0.376
H -3.105 -1.594 -2.378
C 0.728 0.831 2.621
H 0.359 1.799 2.310
S 0.208 -0.897 -0.664
H -3.380 -0.031 -0.288

C=C[C@H](S/C=C\CCl)S(C)(=O)=O, C7H11ClO2S2

Rotational constants (GHz): 1.258, 0.298, 0.270

23
C=C[C@H](S/C=C\CCl)S(C)(=O)=O
O 3.068 0.816 -1.305
Cl -4.723 -0.095 0.694
H -3.561 -1.261 2.356
H 2.415 -0.990 1.632
C -3.242 -0.786 1.432
H -2.597 1.152 2.235
C -0.981 0.287 1.254
H -0.644 1.342 -3.561
H -0.314 1.111 1.467
O 1.811 1.572 0.699
H -2.865 -1.538 0.746
H 1.119 -1.102 -1.461
C -0.012 0.700 -1.663
C 0.746 -0.288 -0.838
H 3.963 -0.265 1.098
H 0.408 -0.178 -3.533
C -0.087 0.615 -2.989
H 3.236 -1.588 0.150
S -0.252 -1.094 0.445
C -2.250 0.294 1.673
C 3.031 -0.726 0.779
H -0.498 1.504 -1.127
S 2.229 0.519 -0.183

C=C[C@H](S/C=C/CCl)[S@@](C)=O, C7H11ClOS2

Rotational constants (GHz): 1.269, 0.297, 0.273

22
C=C[C@H](S/C=C/CCl)[S@@](C)=O
C -1.906 -1.552 2.590
H -2.753 -1.557 3.259
H 3.770 2.693 -1.533
H 3.681 0.921 -1.540
H 0.222 -1.077 1.067
O -0.036 -1.478 -1.827
H 1.492 0.059 -1.095
H 2.043 2.716 0.375
Cl 4.884 1.768 0.301
S -0.298 1.090 0.188
C -2.540 -0.864 -1.362
H -1.145 -2.307 2.739
H -2.576 0.104 1.490
H -2.815 -1.360 -2.288
S -1.069 -1.713 -0.790
C -0.670 -0.614 0.646
H -2.290 0.179 -1.548
C 2.244 1.868 -0.270
C -1.801 -0.643 1.621
H -3.337 -0.967 -0.629
C 1.324 0.922 -0.464
C 3.575 1.811 -0.929

C=C[C@H](S/C=C\CCl)[S@](C)=O, C7H11ClOS2

Rotational constants (GHz): 1.304, 0.350, 0.313

22
C=C[C@H](S/C=C\CCl)[S@](C)=O
H 2.971 -2.564 -0.433
H 3.739 -1.060 -2.390
H -2.731 0.847 -0.540
H -1.408 0.201 -1.584
O -2.498 -0.819 1.633
C -0.284 0.555 1.053
H 0.060 0.224 2.035
C 2.512 -1.629 -0.724
H 2.137 -0.298 -2.362
C 1.822 -0.943 0.192
H -1.718 1.626 3.090
C -0.959 1.878 1.141
Cl 2.084 -2.477 -3.244
H 1.732 -1.320 1.204
C -1.652 2.257 2.215
H -0.922 2.510 0.261
S -1.453 -0.809 0.585
H -2.870 -0.772 -1.274
H -2.176 3.201 2.231
C -2.185 -0.037 -0.860
S 1.103 0.631 -0.093
C 2.693 -1.203 -2.136

C=C[C@H](S/C=C\CCl)c1ccc(Cl)cc1, C12H12Cl2S

Rotational constants (GHz): 0.753, 0.157, 0.140

27
C=C[C@H](S/C=C\CCl)c1ccc(Cl)cc1
C 0.512 -0.268 -0.300
H 3.619 -1.821 -0.162
C 2.843 -1.129 -0.452
H -2.729 -1.418 -3.454
H -0.443 3.353 1.754
C 1.651 2.911 1.810
C -3.024 -2.347 -1.547
H 0.403 4.005 3.171
H 2.634 3.332 1.979
C -0.740 -0.992 -0.726
C -2.569 -2.501 -0.244
C -1.427 -1.823 0.160
Cl -4.446 -3.192 -2.056
H -1.077 -1.934 1.178
H 2.458 1.077 1.170
H -0.696 -0.207 -2.721
C 1.562 1.655 1.359
C -1.219 -0.850 -2.026
C 1.620 -1.200 0.071
H -3.106 -3.141 0.441
H 1.383 -1.954 0.813
Cl 0.678 5.372 1.294
H 0.838 0.389 -1.107
C -2.359 -1.526 -2.445
C 0.488 3.785 2.111
S 0.052 0.802 1.122
H 3.092 -0.379 -1.193

C=C[C@H](S/C=C/CCl)c1ccc(N)cc1, C12H14ClNS

Rotational constants (GHz): 0.502, 0.269, 0.198

29
C=C[C@H](S/C=C/CCl)c1ccc(N)cc1
H -0.923 3.608 3.547
C 2.443 0.015 -1.783
H 3.698 -0.015 -3.474
H -1.781 2.415 2.553
H -1.815 -4.456 1.033
H -2.809 -1.808 -1.192
H -1.309 0.001 -1.911
Cl -2.171 4.631 1.857
H -2.992 -3.902 -0.002
C 1.214 0.534 -1.098
C -1.818 -1.730 -0.765
C -1.405 -2.654 0.195
H 0.755 3.924 1.627
H 0.206 -3.224 1.497
C 0.715 -1.497 0.336
C 0.308 -0.574 -0.628
C -1.159 3.304 2.531
H -0.403 1.113 1.162
H 0.667 1.176 -1.788
C -0.969 -0.706 -1.165
H 3.037 -0.699 -1.225
S 1.810 1.594 0.279
H 1.693 -1.401 0.790
H 2.227 1.102 -3.573
N -2.272 -3.646 0.652
C -0.125 -2.521 0.742
C 2.810 0.386 -3.008
C 0.060 3.097 1.708
C 0.307 1.932 1.103